# Computed reaction enthalpies from bond strengths (gas phase, 298.15 K, bond dissociation enthalpies in kJ/mol, ±2 kJ/mol)

CCC1COC(C=O)C1 + hydrogen chloride (Cl) -> O=CC1CC(CCCl)CO1 + hydrogen ([H][H]); broken C-H in CCC1COC(C=O)C1 425, Cl-H in hydrogen chloride (Cl) 431; formed C-Cl in O=CC1CC(CCCl)CO1 354, H-H in hydrogen ([H][H]) 435; ΔH 856 - 789 = 67 kJ/mol